Heats of reaction (computed, isolated molecules, 298.15 K, ±2 to 5 kJ/mol):

reaction	type	heat of reaction (kJ/mol)	ΔG (kJ/mol)
C#CCCC(C)C(C)C + ClCl → C#CCCC(CCl)C(C)C + Cl	chlorination of a saturated carbon	-124	-121
C#CCCC(C)C(C)C + ClCl → C#CCCC(C)C(C)CCl + Cl	chlorination of a saturated carbon	-120	-118
C=CC1=CC1CC(=O)O → C=CC1=CC1C + O=C=O	loss of carbon dioxide	-23	-68
C=CC1=CC1CC(=O)O + CN → C=CC1=CC1CC(=O)NC + O	condensation of the acid with methylamine	-24	-22
CCN1CC(S)CC1=O + C → CC + CN1CC(S)CC1=O	exchange of groups with methane	18	14
CCN1CC(S)CC1=O + ClCl → CCN1C(=O)CC(S)C1Cl + Cl	chlorination of a saturated carbon	-142	-139
CP(C)(=O)C[SiH3] + ClCl → CP(=O)(C[SiH3])CCl + Cl	chlorination of a saturated carbon	-106	-103
CP(C)(=O)C[SiH3] + ClCl → CP(C)(=O)C([SiH3])Cl + Cl	chlorination of a saturated carbon	-103	-101
CC(=O)NC1=CC1Cc1ccccc1 + O → CC(=O)NC1C(O)C1Cc1ccccc1	addition of water to the C=C bond	-131	-80
CC(=O)NC1=CC1Cc1ccccc1 + Cl → CC(=O)NC1(Cl)CC1Cc1ccccc1	addition of hydrogen chloride to the C=C bond	-148	-99
CC(=O)c1cnc(N(C)C)c(S)c1SCC=Nc1nnc[nH]1 + CO → COC(C)(O)c1cnc(N(C)C)c(S)c1SCC=Nc1nnc[nH]1	addition of methanol to the carbonyl group	-22	36
CC(=O)c1cnc(N(C)C)c(S)c1SCC=Nc1nnc[nH]1 + O[N+](=O)[O-] → CC(=O)c1cnc(N(C)C)c(S)c1SCC=Nc1nnc([N+](=O)[O-])[nH]1 + O	nitration of the aromatic ring with nitric acid	-93	-88